Molecules heated until they break, 1.5 ps at each temperature, computed

| SMILES | first breaks at (K) | bonds broken | pieces |
| --- | --- | --- | --- |
| O=C(N[SiH3])C1CC(NNCSSNO)CC(C(=O)O[N+](=O)[O-])C1 | 2500 | 2 C–C, N–H and 2 N–O | C8H17N4OS2Si, H2O, CO2 and NO2 |
| O=C(SSBc1ccc2c(c1)C1c3ccccc3C2(c2ccccc2)c2ccccc21)[N+](=O)[O-] | 2500 | C–N and S–S | C26H18BS, COS and NO2 |
| N/C=C/N[Si](C#CSS/N=N/C(F)(F)F)(OC(F)(F)S[N+](=O)[O-])[N+](=O)[O-] | 2500 | C–N, N–O, N–S and N–Si | C5H5F2N3O4S3Si, CF3, N2 (nitrogen) and NO |
| O=C(O)C(=O)C=CC12CC(O)(C1)C2 | none up to 4000 | none | C9H10O4 |
| PC12CC(P)(C1)C2 | 2500 | C–C, C–P and P–H | C5H8P and H2P |
| BC#C[SiH2]CCNC12CC(Cl)(C1)C2 | none up to 4000 | none | C9H15BClNSi |
| CCNCC | 4000 | C–C and C–N | C2H5, CH3N and CH3 |
| COC#COC(=O)[PH]1=NP(C(=O)OC#COC)(C(=O)OC#COC)=NP(C(=O)OC#COC)(C(=O)OC#COC)=N1 | 2500 | 3 C–O, 2 C–P and C≡C | C12H10N3O9P3, C3H3O2, CH3 and 4 CO |
| CC(C)(C(=O)OF)[SiH]1O[SiH2]O[Si](C(C)(C)C(=O)OF)(C(C)(C)C(=O)OF)O1 | 3200 | 4 C–C, C–H and 3 F–O | C8H18O3Si3, CH3, CFO2, 2 CO2 and 2 F |
| O=C(NC(F)(F)F)[SiH]1O[SiH2]O[SiH](F)O1 | 4000 | C–F, C–N, C–Si and Si–H | Si3H4O3F, CHF2N, CO and F |
| C=CNSC(=O)C1COC(SSNNC(=O)C=O)COCCO1 | 3200 | 3 C–C, C–H, C–N, 2 C–O, 2 C–S, 2 N–H and N–S | C3H5O, C2H4NS, C2H3O, CH2O, HS2 and 6 other small pieces |
| Br/N=N/NNNNN/N=N/Br | 1000 | Br–N and N–N | H5N7Br, N2 and Br |
| OC12CC(C34CC(C56CC(O)(C5)C6)(C3)C4)(C1)C2 | 4000 | 8 C–C | C7H8, C5H7O and C3H5O |
| FC(F)(F)OOBPc1ccsc1PBOOC(F)(F)F | 1800 | 2 B–P, C–F and 2 O–O | C4H4FP2S, CF3O, CF2O and 2 BHO |
| O=CPC(=O)Pc1cc(PC(=O)PC=O)c(PC(=O)PC=O)c(PC(=O)PC=O)c1PC(=O)PC=O | 1800 | 2 C–P | C14H14O8P9, CH2OP and CO |
| CC(C)(SC12CC3CC(CC(C3)C1)C2)c1cc(F)c2ccc3ccc(C(=O)NF)c4ccc1c2c34 | 2500 | C–S | C20H14F2NO and C10H15S |
| O=C(NSSSC1CCCCC1)[SiH2]C(=O)NSSSC1CCCCC1 | 3200 | C–C, C–H, C–N, 2 Si–H and 2 S–S | C6H11S, C6H10S, C2HNO2S2Si, HNS2, H2 and H |
| [N-]=[N+]=NOC(=O)[Si]1(SC(F)(F)CCl)O[SiH2]O[SiH](Sc2ccc(C(=O)NC3CC3)cc2)O1 | 2500 | C–Si, N–O and S–Si | C10H13NO4SSi3, C2H2ClF2S, N3 and CO2 (carbon dioxide) |
| [N-]=[N+]=Nc1ccc(OO[SiH]2O[SiH2]O[SiH](OOc3ccc(N=[N+]=[N-])cc3)O2)cc1 | 1800 | N=N and O–O | C6H8N3O6Si3, C6H4NO and N2 (nitrogen) |
| O=C(Oc1ccc(O)cc1)C12CC3(C(=O)Oc4ccc(O)cc4)CC(C(=O)Oc4ccc(O)cc4)(C1)CC(C(=O)Oc1ccc(O)cc1)(C2)C3 | 3200 | 2 C–C, 2 C–H and 3 C–O | C25H22O8, C6H5O2, C6H4, CO and HO |

SMILES	first breaks at (K)	bonds broken	pieces
[SiH3]C12CC(c3ccc4ccc5c(C67CC([SiH3])(C6)C7)ccc6ccc3c4c65)(C1)C2	4000	3 C~C, 7 C–C, 3 C–H, C–Si and 3 Si–H	C19H12Si, C2H5Si, C3H4, C2H3 and 2 H
ONCC1CC(C(F)(F)Cl)C1	3200	N–O	C6H9ClF2N and HO
O=C(Oc1ccc(C2CC2)cc1)C12CC(C(=O)Oc3ccc(C4CC4)cc3)(C1)C2	4000	6 C–C, 2 C–H and C–O	C12H10O2, C9H9O, C3H4, CO (carbon monoxide) and H
CC(C)(Nc1c(CC(F)(F)SSP)c(PC(F)(F)C#CC2CC2)cc2c(C(F)(F)F)c(Cl)cc(C(=O)Nc3ccc(S)cc3)c12)[N+](=O)[O-]	2500	C–H and C–N	C29H24ClF7N2OP2S3 and HNO2
O=C(/C=C/c1ccc(Cc2ccc(/C=C/C(=O)Nc3ccccc3)cc2)cc1)Nc1ccccc1	none up to 4000	none	C31H26N2O2
C1CC1NNC1C(NNC2CC2)C(NNC2CC2)C1NNC1CC1	3200	3 C–C, C–H and 2 N–N	C10H20N6, C3H6N, C3H5N and H
O=C(SSCl)SC12C3C4(O)C5(OOO)C(C41c1ccccc1)C2(C12CC4CC(CC(C4)C1)C2)C35SN[SiH3]	1000	C–C and O–O	C25H27ClNO3S4Si and HO2
COBC#CCC12CC(C(=O)O)(C1)C2	4000	3 C–C and C–H	C6H6O2 and C4H7BO

SMILES	first breaks at (K)	bonds broken	pieces
FC(F)(F)C#C[PH]1=N[PH](C#CC(F)(F)F)=NP(C#CC(F)(F)F)(C#CC(F)(F)F)=N1	4000	C–P and 3 N–P	2 C3HF3NP, C3F3NP and C3F3
O=[N+]([O-])SSC#Cc1ccsc1-c1ccc(O)cc1	1800	N–S	C12H7OS3 and NO2
ClOC1CC12CC2OCl	2500	2 Cl–O and 2 C–C	C5H6O2 and 2 Cl
COOC(=O)C=CC(S[N+](=O)[O-])C1CCCCC1	2500	2 C–C, C–H, N–S and O–O	C7H12S, CH2O, C2H2, CO2 (carbon dioxide), NO2 and H
O=[N+]([O-])NNC1CCCC(c2ccccc2)C1	1800	N–H and N–N	C12H16N2 and HNO2
PB1NBNB(P)N1	4000	B–H and N–H	B3P2H6N3 and 2 H
NSSNC(=O)C12CC(C34CC5CC(C3)CC(C36CC(C(=O)NSSN)(C3)C6)(C5)C4)(C1)C2	3200	2 C–C, C–H, C–N and S–S	C21H28N2OS2, H2NS, HNS, CO and H
Bc1cc2c(B)cc(B)c(B)c2cc1B	4000	B–C, 3 B–H and C~C	C10H11B4 and BH2
O=C(O)PC12CC(PC(=O)O)(C1)C2	3200	3 C–C and 2 C–P	C3H4, CH2O2P, C2H3P and CHO2
CNNC1CC12CC2S/N=N/C12CC(NO)(C1)C2	1800	2 C–N and N–S	C6H11N2S, C5H6, H2NO and N2
[SiH3]N=NC12CC3CC(C1)CC(N=N[SiH3])(C3)C2	2500	C–N and N–Si	C10H17N2Si, H3Si and N2
O=C(N/C=C/C1CCCCC1)NNS(=O)(=O)P[SiH3]	3200	N–S, P–S and Si–H	C9H16N3O, PSiH4 and SO2 (sulfur dioxide)
[N-]=[N+]=N[SiH2]SC1CCC1S[SiH2]N=[N+]=[N-]	3200	N=N and Si–H	C4H10N4S2Si2 and N2
C(#Cc1cc2ccc3c(C#COOC4CCCCC4)cc(C#COOC4CCCCC4)c4ccc(c1C#COOC1CCCCC1)c2c34)OOC1CCCCC1	1000	C–C and 4 O–O	C24H6O4 and 4 C6H11O
CC(C)(C)C#CSSNSSC#CC(C)(C)C	4000	C–C, 2 C–H, C–S and N–S	C6H8S2, C6H8, HNS2 and 2 H
CCNC(=O)c1cc(C=O)c2ccc3c(-c4ccccc4)c(PP)cc4ccc1c2c43	4000	C–H, C–P and P–P	C26H17NO2 and 2 H2P
C=CC(F)(F)[Si](c1ccc(C2CC2)cc1)([SiH](N=N[SiH3])C(C)(C)C(C)(C)P[SiH3])C12CC(c3ccccc3)(C1)C2	1800	2 N–Si	C29H40F2PSi3, H3Si and N2 (nitrogen)
O=CC(=O)C12C3(C(=O)C=O)C4(C(=O)C=O)C1(C(=O)C=O)C1(C(=O)C=O)C2(C(=O)C=O)C3(C(=O)C=O)C41C(=O)C=O	3200	2 C–C and C–H	C22H8O14 and 2 CO
ONC1CC12CC2N=NSC12CC3CC(CC(C3)C1)C2	2500	2 C–C, C–N, N–O and N–S	C15H22NS, HO and N2
N#CCOOc1cccc(C2CC2)c1	1800	O–O	C9H9O and C2H2NO

SMILES	first breaks at (K)	bonds broken	pieces
O=C(O)SSNC(=O)C12C3C4(C(=O)NSSC(=O)O)C1(C(=O)NSSC(=O)O)C1(C(=O)NSSC(=O)O)C2(C(=O)NSSC(=O)O)C3(C(=O)NSSC(=O)O)C41C(=O)NSSC(=O)O	4000	C=O, 12 C–C, 2 C–N, 4 C–O, 4 C–S, N–H, 3 N–S, O–H and 2 S–S	C5H2NOS, CH3NO2S2, C5HNO, CHNOS2, CHNO and 16 other small pieces
CC(=O)c1ccc(C#N)cc1	none up to 4000	none	C9H7NO
N[SiH2][SiH](N)N	3200	Si–H	Si2H8N3 and H
BNNCNNB	3200	B–H, C–N and N–N	BH5N2, CH3N and BH2N